Bond lengths and angles of CS[C@]1([C@@](C)(CCO)CB(O)O)CCCCS[C@@H](N)C1, computed (gas phase, atoms numbered as in the SMILES, hydrogens last):

bond: length (Å)
C1-S2: 1.806
S2-C3: 1.859
C3-C4: 1.584
C4-C5: 1.541
C4-C6: 1.546
C6-C7: 1.522
C7-O8: 1.421
C4-C9: 1.549
C9-B10: 1.580
B10-O11: 1.364
B10-O12: 1.370
C3-C13: 1.546
C13-C14: 1.535
C14-C15: 1.525
C15-C16: 1.529
C16-S17: 1.813
S17-C18: 1.852
C18-N19: 1.452
C18-C20: 1.537
C20-C3: 1.537

angle: value (degrees)
C1-S2-C3: 107.2
S2-C3-C4: 110.5
S2-C3-C13: 101.4
S2-C3-C20: 109.1
C4-C3-C13: 112.9
C4-C3-C20: 111.6
C13-C3-C20: 110.9
C3-C4-C5: 112.0
C3-C4-C6: 108.9
C3-C4-C9: 111.3
C5-C4-C6: 106.8
C5-C4-C9: 108.9
C6-C4-C9: 108.8
C4-C6-C7: 116.4